## Interaction energies, computed (isolated molecules, molecules kept rigid in the shapes that they have in contact, zero with the same shapes far apart, ±0.4 kJ/mol)

### CC(C)CCBr and Oc1ccccc1, Br···H

{"distance_angstrom": 2.32, "energy_kj_per_mol": -16.6}
{"distance_angstrom": 2.52, "energy_kj_per_mol": -29.0}
{"distance_angstrom": 2.72, "energy_kj_per_mol": -31.8}
{"distance_angstrom": 2.92, "energy_kj_per_mol": -30.1}
{"distance_angstrom": 3.12, "energy_kj_per_mol": -26.6}
{"distance_angstrom": 3.42, "energy_kj_per_mol": -20.8}
{"distance_angstrom": 3.72, "energy_kj_per_mol": -15.8}
{"distance_angstrom": 4.22, "energy_kj_per_mol": -9.8}
{"distance_angstrom": 4.72, "energy_kj_per_mol": -6.3}
{"distance_angstrom": 5.72, "energy_kj_per_mol": -2.8}
{"distance_angstrom": 6.72, "energy_kj_per_mol": -1.5}
{"distance_angstrom": 8.72, "energy_kj_per_mol": -0.5}

### F[C@@H](Cl)C1CC1 and c1ccoc1, C···C

{"distance_angstrom": 3.04, "energy_kj_per_mol": -6.8}
{"distance_angstrom": 3.24, "energy_kj_per_mol": -14.6}
{"distance_angstrom": 3.44, "energy_kj_per_mol": -16.3}
{"distance_angstrom": 3.64, "energy_kj_per_mol": -15.4}
{"distance_angstrom": 3.84, "energy_kj_per_mol": -13.4}
{"distance_angstrom": 4.14, "energy_kj_per_mol": -10.2}
{"distance_angstrom": 4.44, "energy_kj_per_mol": -7.5}
{"distance_angstrom": 4.94, "energy_kj_per_mol": -4.4}
{"distance_angstrom": 5.44, "energy_kj_per_mol": -2.7}
{"distance_angstrom": 6.44, "energy_kj_per_mol": -1.0}
{"distance_angstrom": 7.44, "energy_kj_per_mol": -0.5}
{"distance_angstrom": 9.44, "energy_kj_per_mol": -0.1}

### O/C=C(/O)CO and Fc1ccccc1, H···C

{"distance_angstrom": 2.08, "energy_kj_per_mol": -10.4}
{"distance_angstrom": 2.28, "energy_kj_per_mol": -18.7}
{"distance_angstrom": 2.48, "energy_kj_per_mol": -20.6}
{"distance_angstrom": 2.68, "energy_kj_per_mol": -19.5}
{"distance_angstrom": 2.88, "energy_kj_per_mol": -17.3}
{"distance_angstrom": 3.18, "energy_kj_per_mol": -13.6}
{"distance_angstrom": 3.48, "energy_kj_per_mol": -10.4}
{"distance_angstrom": 3.98, "energy_kj_per_mol": -6.6}
{"distance_angstrom": 4.48, "energy_kj_per_mol": -4.3}
{"distance_angstrom": 5.48, "energy_kj_per_mol": -2.0}
{"distance_angstrom": 6.48, "energy_kj_per_mol": -1.1}
{"distance_angstrom": 8.48, "energy_kj_per_mol": -0.5}

### [OH3+] and C#C, H···C

{"distance_angstrom": 1.46, "energy_kj_per_mol": -49.3}
{"distance_angstrom": 1.66, "energy_kj_per_mol": -83.5}
{"distance_angstrom": 1.86, "energy_kj_per_mol": -91.4}
{"distance_angstrom": 2.06, "energy_kj_per_mol": -86.8}
{"distance_angstrom": 2.26, "energy_kj_per_mol": -76.9}
{"distance_angstrom": 2.56, "energy_kj_per_mol": -59.9}
{"distance_angstrom": 2.86, "energy_kj_per_mol": -45.2}
{"distance_angstrom": 3.36, "energy_kj_per_mol": -28.1}
{"distance_angstrom": 3.86, "energy_kj_per_mol": -18.0}
{"distance_angstrom": 4.86, "energy_kj_per_mol": -8.7}
{"distance_angstrom": 5.86, "energy_kj_per_mol": -4.7}
{"distance_angstrom": 7.86, "energy_kj_per_mol": -1.9}

### O=C=CCCF and CN(C)C, C···N

{"distance_angstrom": 2.80, "energy_kj_per_mol": -15.0}
{"distance_angstrom": 3.00, "energy_kj_per_mol": -23.7}
{"distance_angstrom": 3.20, "energy_kj_per_mol": -25.7}
{"distance_angstrom": 3.40, "energy_kj_per_mol": -24.5}
{"distance_angstrom": 3.60, "energy_kj_per_mol": -22.0}
{"distance_angstrom": 3.90, "energy_kj_per_mol": -17.7}
{"distance_angstrom": 4.20, "energy_kj_per_mol": -13.7}
{"distance_angstrom": 4.70, "energy_kj_per_mol": -8.5}
{"distance_angstrom": 5.20, "energy_kj_per_mol": -5.1}
{"distance_angstrom": 6.20, "energy_kj_per_mol": -1.7}
{"distance_angstrom": 7.20, "energy_kj_per_mol": -0.6}
{"distance_angstrom": 9.20, "energy_kj_per_mol": -0.1}

### CS[C@@H]1N[C@@H]1C and C#N, N···H

{"distance_angstrom": 1.69, "energy_kj_per_mol": -17.9}
{"distance_angstrom": 1.89, "energy_kj_per_mol": -29.6}
{"distance_angstrom": 2.09, "energy_kj_per_mol": -32.3}
{"distance_angstrom": 2.29, "energy_kj_per_mol": -30.8}
{"distance_angstrom": 2.49, "energy_kj_per_mol": -27.6}
{"distance_angstrom": 2.79, "energy_kj_per_mol": -22.3}
{"distance_angstrom": 3.09, "energy_kj_per_mol": -17.5}
{"distance_angstrom": 3.59, "energy_kj_per_mol": -11.6}
{"distance_angstrom": 4.09, "energy_kj_per_mol": -7.9}
{"distance_angstrom": 5.09, "energy_kj_per_mol": -3.9}
{"distance_angstrom": 6.09, "energy_kj_per_mol": -2.1}
{"distance_angstrom": 8.09, "energy_kj_per_mol": -0.8}